Computed heats of reaction (gas phase, 298.15 K, from a machine-learned potential, ±0.03 eV):

reaction: heat of reaction (eV) | ΔG (eV)
- N#CCC(=O)NCS + ClCl = N#CC(Cl)C(=O)NCS + Cl: -0.849 | -0.825
- N#CCC(=O)NCS + O = NC(=O)CC(=O)NCS: -0.893 | -0.394
- N#CCC(=O)NCS + C = CC#N + CC(=O)NCS: -0.009 | -0.089
- N#CCC(=O)NCS + O = N#CCC(=O)O + NCS: 0.375 | 0.300
- N#CCC(=O)NC[N+](=O)[O-] + O = NC(=O)CC(=O)NC[N+](=O)[O-]: -0.958 | -0.448
- N#CCC(=O)NC[N+](=O)[O-] + 3 [H][H] = N#CCC(=O)NCN + 2 O: -4.685 | -4.535
- N#CCC(=O)NC[N+](=O)[O-] + O = N#CCC(=O)O + NC[N+](=O)[O-]: 0.267 | 0.191
- N#CCC(=O)NC[N+](=O)[O-] + C = CC#N + CC(=O)NC[N+](=O)[O-]: -0.063 | -0.145
- N#CCNC(=O)CBr + O = N#CCN + O=C(O)CBr: 0.281 | 0.223
- N#CCNC(=O)CBr + C = C#N + CCNC(=O)CBr: 0.169 | 0.151
- N#CCNC(=O)CBr + N = N#CCNC(=O)CN + Br: 0.037 | 0.063
- N#CCNC(=O)CBr + ClCl = N#CCNC(=O)C(Cl)Br + Cl: -0.995 | -0.960
- N#CCNC(=O)CC(N)=O + C = CCC(N)=O + N#CCNC=O: 0.491 | 0.346
- N#CCNC(=O)CC(N)=O + ClCl = N#CCNC(=O)C(Cl)C(N)=O + Cl: -0.958 | -0.934
- N#CCNC(=O)CC(N)=O + C = CC(=O)NCC#N + CC(N)=O: 0.202 | 0.012
- N#CCNC(=O)CC(N)=O + O = NC(=O)CNC(=O)CC(N)=O: -0.974 | -0.459
- N#CCNC(=O)CC1CC1 + [H][H] = CC(C)CC(=O)NCC#N: -1.633 | -1.288
- N#CCNC(=O)CC1CC1 + C = CC#N + CNC(=O)CC1CC1: -0.028 | -0.115
- N#CCNC(=O)CC1CC1 + [H][H] = CCCCC(=O)NCC#N: -1.555 | -1.222
- N#CCNC(=O)CC1CC1 + O = NC(=O)CNC(=O)CC1CC1: -0.955 | -0.441
- N#CCNC(=O)CC=O + OO = N#CCNC(=O)CC(=O)O + O: -3.844 | -3.780
- N#CCNC(=O)CC=O + ClCl = N#CCNC(=O)C(Cl)C=O + Cl: -0.992 | -0.974
- N#CCNC(=O)CC=O + [H][H] = N#CCNC(=O)CCO: -0.827 | -0.437
- N#CCNC(=O)CC=O + C#N = N#CCNC(=O)CC(O)C#N: -0.626 | -0.121